# Computed bond lengths and angles (gas phase, atoms numbered as in the SMILES, hydrogens last)

## C#CCCOC(=O)OCCN

bond     length (Å)
C1#C2    1.205
C2-C3    1.460
C3-C4    1.522
C4-O5    1.434
O5-C6    1.335
C6=O7    1.203
C6-O8    1.329
O8-C9    1.441
C9-C10   1.505
C10-N11  1.458

angle       value (degrees)
C1-C2-C3    177.4
C2-C3-C4    110.2
C3-C4-O5    110.7
C4-O5-C6    114.8
O5-C6-O7    126.1
O5-C6-O8    107.9
O7-C6-O8    126.0
C6-O8-C9    114.5
O8-C9-C10   106.3
C9-C10-N11  109.9

## C#CCCOC(=O)OCSC

bond     length (Å)
C1#C2    1.205
C2-C3    1.460
C3-C4    1.522
C4-O5    1.435
O5-C6    1.332
C6=O7    1.204
C6-O8    1.333
O8-C9    1.440
C9-S10   1.776
S10-C11  1.801

angle       value (degrees)
C1-C2-C3    177.8
C2-C3-C4    110.4
C3-C4-O5    110.6
C4-O5-C6    114.8
O5-C6-O7    126.3
O5-C6-O8    108.0
O7-C6-O8    125.8
C6-O8-C9    113.5
O8-C9-S10   109.5
C9-S10-C11  98.9